Calculated reaction enthalpies from bond strengths (isolated molecules, 298.15 K, bond dissociation enthalpies in kJ/mol, ±2 kJ/mol)

CCCCCCCC(N)=O + C → CCCCC(N)=O + CCCC
Broken: C-C in CCCCCCCC(N)=O 369.8, C-H in C 438.0
Formed: C-C in CCCCC(N)=O 375.4, C-H in CCCC 423.9
ΔH = 807.8 - 799.3 = 8.5 kJ/mol

CCCCCCCNC(C)=O + N → CCCCCCN + CNC(C)=O
Broken: C-C in CCCCCCCNC(C)=O 347.7, N-H in N 448.6
Formed: C-N in CCCCCCN 356.0, C-H in CNC(C)=O 391.9
ΔH = 796.3 - 747.9 = 48.4 kJ/mol

CCCCCCCOC(C)=O + O → CC(=O)OO + CCCCCCC
Broken: O-C in CCCCCCCOC(C)=O 371.8, O-H in O 496.4
Formed: O-O in CC(=O)OO 191.6, C-H in CCCCCCC 424.8
ΔH = 868.2 - 616.4 = 251.8 kJ/mol